Reaction enthalpies from bond strengths, calculated (gas phase, 298.15 K, bond dissociation enthalpies in kcal/mol, ±0.5 kcal/mol)

CS(=O)(=O)c1cc(S)no1 + chlorine, ClCl -> hydrogen chloride, Cl + O=S(=O)(CCl)c1cc(S)no1: ΔH -23.3 kcal/mol
  broken: H-C in CS(=O)(=O)c1cc(S)no1 104.8, Cl-Cl in chlorine, ClCl 57.8
  formed: H-Cl in hydrogen chloride, Cl 103.0, C-Cl in O=S(=O)(CCl)c1cc(S)no1 82.9